Isomers of C6H12N2O3 (calculated, isolated molecules, 298.15 K, ±0.5 kcal/mol)

isomer	relative enthalpy (kcal/mol)
CC(=O)NC[C@H](N)CC(=O)O	0.0
NC(=O)[C@H]1CN(CO)CCO1	31.7
CC[C@H](NNC(C)=O)C(=O)O	26.6
CN(/C=C/CCO)C[N+](=O)[O-]	111.5
CC(=O)C[C@H](NCN)C(=O)O	19.5
COCCOC(=N)CC(N)=O	36.6